## Computed reaction thermochemistry (isolated molecules, 298.15 K, from a machine-learned potential, ±3 kJ/mol)

reaction: type | heat of reaction (kJ/mol)
- C1=CNC=CC1 + O -> OC1CC=CNC1: addition of water to the C=C bond | -28.3
- C=C(C)C1C=CNC=C1 + Br -> C=C(C)C1C=CNC(Br)C1: addition of hydrogen bromide to the C=C bond | -63.5
- CC(=O)CC1C=CNC=C1 + ClCl -> CC(=O)CC1(Cl)C=CNC=C1 + Cl: chlorination of a saturated carbon | -145.1
- CC(=O)NC1C=CNC=C1 + Cl -> CC(=O)NC1C=CNCC1Cl: addition of hydrogen chloride to the C=C bond | -34.6
- CC(C)C1C=CNC=C1 + [H][H] -> CC(C)C1C=CNCC1: hydrogenation of the C=C bond | -89.4